Calculated enthalpies of homolysis (isolated molecules, 298.15 K, some bonds left out, from a machine-learned potential, ±0.5 kcal/mol)

**COC(=O)C1CNC1=O**

bond: radicals formed | enthalpy of homolysis (kcal/mol)
- C-O: methyl radical, [CH3] + [O]C(=O)C1CNC1=O | 89.4
- C-C: CO[C]=O + O=C1[CH]CN1 | 93.2
- C-H: COC(=O)[C]1CNC1=O + hydrogen atom, [H] | 98.1
- C-H: COC(=O)C1[CH]NC1=O + hydrogen atom, [H] | 99.2
- C-H: [CH2]OC(=O)C1CNC1=O + hydrogen atom, [H] | 99.9
- C-O: methoxy radical, C[O] + O=[C]C1CNC1=O | 101.6
- N-H: COC(=O)C1C[N]C1=O + hydrogen atom, [H] | 108.5

**COC1CC(=O)N1**

- C-O: methyl radical, [CH3] + [O]C1CC(=O)N1 | 83.3
- C-O: methoxy radical, C[O] + O=C1C[CH]N1 | 89.5
- C-H: [CH2]OC1CC(=O)N1 + hydrogen atom, [H] | 97.1
- C-H: CO[C]1CC(=O)N1 + hydrogen atom, [H] | 97.5
- C-H: COC1[CH]C(=O)N1 + hydrogen atom, [H] | 101.3
- N-H: COC1CC(=O)[N]1 + hydrogen atom, [H] | 110.0

**COCC1NC(=O)C1N**

- C-O: methyl radical, [CH3] + NC1C(=O)NC1C[O] | 84.5
- C-O: methoxy radical, C[O] + [CH2]C1NC(=O)C1N | 85.4
- C-C: [CH2]OC + NC1[CH]NC1=O | 86.8
- C-N: COCC1[CH]C(=O)N1 + amino radical, [NH2] | 87.9
- C-H: COCC1NC(=O)[C]1N + hydrogen atom, [H] | 89.3
- C-H: CO[CH]C1NC(=O)C1N + hydrogen atom, [H] | 94.3
- C-H: [CH2]OCC1NC(=O)C1N + hydrogen atom, [H] | 96.9
- C-H: COC[C]1NC(=O)C1N + hydrogen atom, [H] | 97.7
- N-H: COCC1NC(=O)C1[NH] + hydrogen atom, [H] | 99.0